Calculated conformers (gas phase, atoms numbered as in the SMILES, hydrogens last, machine-learned potential, ±0.1 kcal/mol)

**CS[C@@]1([N+](=O)[O-])CCCC[C@H]1OC(F)(F)F**

conformer: shape | ΔE (kcal/mol)
- 1: C1-S2-C3-N4 58°; S2-C3-N4-O5 -91°; C10-C11-O12-C13 -104°; C11-O12-C13-F14 177°; S2 on C3 equatorial; N4 on C3 axial; O12 on C11 axial | 0.00
- 2: C1-S2-C3-N4 -69°; S2-C3-N4-O5 -88°; C10-C11-O12-C13 -105°; C11-O12-C13-F14 178°; S2 on C3 equatorial; N4 on C3 axial; O12 on C11 axial | 0.91
- 3: C1-S2-C3-N4 63°; S2-C3-N4-O5 -1°; C10-C11-O12-C13 -98°; C11-O12-C13-F14 -63°; S2 on C3 axial; N4 on C3 equatorial; O12 on C11 equatorial | 1.92
- 4: C1-S2-C3-N4 -78°; S2-C3-N4-O5 -165°; C10-C11-O12-C13 -98°; C11-O12-C13-F14 -64°; S2 on C3 axial; N4 on C3 equatorial; O12 on C11 equatorial | 1.93
- 5: C1-S2-C3-N4 -150°; S2-C3-N4-O5 98°; C10-C11-O12-C13 -101°; C11-O12-C13-F14 -63°; S2 on C3 equatorial; N4 on C3 axial; O12 on C11 axial | 3.25

**CS[C@@]1([N+](=O)[O-])CCCO1**

- 1: C1-S2-C3-N4 61°; S2-C3-N4-O5 67° | 0.00
- 2: C1-S2-C3-N4 63°; S2-C3-N4-O5 71° | 0.41
- 3: C1-S2-C3-N4 -73°; S2-C3-N4-O5 70° | 1.37
- 4: C1-S2-C3-N4 163°; S2-C3-N4-O5 41° | 1.51
- 5: C1-S2-C3-N4 173°; S2-C3-N4-O5 24° | 2.30